# Computed reaction enthalpies from bond strengths (isolated molecules, 298.15 K, bond dissociation enthalpies in kJ/mol, ±2 kJ/mol)

CC(=O)CC(C)(C)CN + chloromethane (CCl) → acetone (CC(C)=O) + CC(C)(CN)CCl
Broken: C-C in CC(=O)CC(C)(C)CN 353, C-Cl in chloromethane (CCl) 350
Formed: C-C in acetone (CC(C)=O) 352, C-Cl in CC(C)(CN)CCl 362
ΔH = 703 - 714 = -11 kJ/mol

CC(=O)CC(C)(C)N + chlorine (ClCl) → hydrogen chloride (Cl) + CC(=O)CC(C)(N)CCl
Broken: H-C in CC(=O)CC(C)(C)N 425, Cl-Cl in chlorine (ClCl) 242
Formed: H-Cl in hydrogen chloride (Cl) 431, C-Cl in CC(=O)CC(C)(N)CCl 362
ΔH = 667 - 793 = -126 kJ/mol

CC(=O)CC(C)(C)O + chloromethane (CCl) → acetone (CC(C)=O) + CC(C)(O)CCl
Broken: C-C in CC(=O)CC(C)(C)O 361, C-Cl in chloromethane (CCl) 350
Formed: C-C in acetone (CC(C)=O) 352, C-Cl in CC(C)(O)CCl 363
ΔH = 711 - 715 = -4 kJ/mol

CC(=O)CC(C)(C)OC(C)=O + bromine (BrBr) → CC(=O)CBr + CC(=O)OC(C)(C)Br
Broken: C-C in CC(=O)CC(C)(C)OC(C)=O 344, Br-Br in bromine (BrBr) 192
Formed: C-Br in CC(=O)CBr 262, C-Br in CC(=O)OC(C)(C)Br 285
ΔH = 536 - 547 = -11 kJ/mol

CC(=O)CC(C)(C)S(C)(=O)=O + hydrogen sulfide (S) → CC(C)(CS)S(C)(=O)=O + acetaldehyde (CC=O)
Broken: C-C in CC(=O)CC(C)(C)S(C)(=O)=O 344, S-H in hydrogen sulfide (S) 380
Formed: C-S in CC(C)(CS)S(C)(=O)=O 306, C-H in acetaldehyde (CC=O) 373
ΔH = 724 - 679 = 45 kJ/mol

CC(=O)NC(C)(C)C + hydrogen fluoride (F) → CC(=O)F + CC(C)(C)N
Broken: C-N in CC(=O)NC(C)(C)C 400, F-H in hydrogen fluoride (F) 570
Formed: C-F in CC(=O)F 509, N-H in CC(C)(C)N 422
ΔH = 970 - 931 = 39 kJ/mol